**Proton affinities (calculated, isolated molecules, 298.15 K, machine-learned potential, ±0.5 kcal/mol)**

**CC(C)(C)c1nccc(C(F)(F)F)n1**

ion formed: atom | proton affinity (kcal/mol)
- CC(C)(C)c1nc(C(F)(F)F)cc[nH+]1: N | 213.9
- CC(C)(C)c1nccc(C(F)(F)F)[nH+]1: N | 212.4

**C1Cc2nonc2N1**

- C1Cc2no[nH+]c2N1: N | 206.3
- C1Cc2[nH+]onc2N1: N | 198.7
- C1Cc2nonc2[NH2+]1: N | 194.7

**N#CC1CC(C(N)=O)C(=O)O1**

- N#CC1CC(C(N)=[OH+])C(=O)O1: O | 200.9
- [NH+]#CC1CC(C(N)=O)C(=O)O1: N | 189.2